Computed conformers (gas phase, atoms numbered as in the SMILES, hydrogens last, ±0.1 kcal/mol):

C[C@@]12CC[C@@]1(O)CO[C@@]2(Cl)Sc1cccc2ccncc12

| conformer | shape | ΔE (kcal/mol) |
| --- | --- | --- |
| 1 | C4-C5-O6-H29 -154°; O8-C9-S11-C12 -57°; C9-S11-C12-C13 -98° | 0.00 |
| 2 | C4-C5-O6-H29 -153°; O8-C9-S11-C12 -68°; C9-S11-C12-C13 76° | 0.28 |
| 3 | C4-C5-O6-H29 -154°; O8-C9-S11-C12 176°; C9-S11-C12-C13 -2° | 0.70 |
| 4 | C4-C5-O6-H29 -152°; O8-C9-S11-C12 -167°; C9-S11-C12-C13 -51° | 1.35 |

C[C@@]12CC[C@@]1(O)CO[C@]2(Cl)Sc1cccc2ccncc12

| conformer | shape | ΔE (kcal/mol) |
| --- | --- | --- |
| 1 | C4-C5-O6-H29 -150°; O8-C9-S11-C12 64°; C9-S11-C12-C13 -77° | 0.00 |
| 2 | C4-C5-O6-H29 -146°; O8-C9-S11-C12 65°; C9-S11-C12-C13 102° | 0.34 |
| 3 | C4-C5-O6-H29 -151°; O8-C9-S11-C12 70°; C9-S11-C12-C13 104° | 0.39 |
| 4 | C4-C5-O6-H29 -150°; O8-C9-S11-C12 -158°; C9-S11-C12-C13 -51° | 1.33 |